**Conformers of CC[C@]1(SCC(C)(C)C)CC[C@H](Oc2nncs2)C1 (computed, isolated molecules, atoms numbered as in the SMILES, hydrogens last, ±0.004 eV)**

{"conformer": "1", "shape": "C1-C2-C3-S4 57°; C2-C3-S4-C5 61°; C3-S4-C5-C6 172°; S4-C5-C6-C7 59°; C11-C12-O13-C14 172°", "relative_energy_ev": 0.000}
{"conformer": "2", "shape": "C1-C2-C3-S4 -52°; C2-C3-S4-C5 -62°; C3-S4-C5-C6 162°; S4-C5-C6-C7 175°; C11-C12-O13-C14 79°", "relative_energy_ev": 0.016}
{"conformer": "3", "shape": "C1-C2-C3-S4 -179°; C2-C3-S4-C5 65°; C3-S4-C5-C6 155°; S4-C5-C6-C7 176°; C11-C12-O13-C14 173°", "relative_energy_ev": 0.022}
{"conformer": "4", "shape": "C1-C2-C3-S4 56°; C2-C3-S4-C5 58°; C3-S4-C5-C6 174°; S4-C5-C6-C7 -180°; C11-C12-O13-C14 168°", "relative_energy_ev": 0.048}
{"conformer": "5", "shape": "C1-C2-C3-S4 173°; C2-C3-S4-C5 173°; C3-S4-C5-C6 -166°; S4-C5-C6-C7 -177°; C11-C12-O13-C14 167°", "relative_energy_ev": 0.077}